Computed reaction enthalpies from bond strengths (gas phase, 298.15 K, bond dissociation enthalpies in kJ/mol, from a machine-learned potential, ±2 kJ/mol)

FC(F)c1ncno1 + hydrogen sulfide, S -> FC(F)S + c1ncon1; broken C-C in FC(F)c1ncno1 452.6, S-H in hydrogen sulfide, S 380.5; formed C-S in FC(F)S 316.5, C-H in c1ncon1 499.7; ΔH 833.1 - 816.2 = 16.9 kJ/mol